# Geometry and vibrations of O[C@@H](F)/C=C/S, C3H5FOS, computed (gas phase, Å, at the energy minimum)

11
O[C@@H](F)/C=C/S C3H5FOS
H -1.2887 -0.1714 2.3950
C 0.0552 -0.8529 -0.9246
H 0.8653 1.0976 -0.8052
S 0.6371 -1.3749 -2.4850
H -0.9811 1.4940 0.9615
O -0.8334 -0.4477 1.5975
C -0.2729 0.6631 1.0075
H -0.5405 -1.6042 -0.4248
C 0.2744 0.3220 -0.3364
F 0.7715 1.1348 1.7998
H 1.3131 -0.2603 -2.7854

Harmonic vibrations (cm^-1): 91, 157, 180, 290, 314, 342, 434, 530, 655, 805, 815, 964, 970, 992, 1022, 1199, 1226, 1302, 1318, 1382, 1480, 1685, 2704, 3042, 3185, 3202, 3852
Zero-point energy: 48.8 kcal/mol
Entropy at 298.15 K (vibrations below 60 cm^-1 counted as 60): 347.7 J/(mol K)
Rotational constants (GHz): 8.167, 1.199, 1.084